Computed conformers of C=C(C)[C@H]1N[C@H]1c1cccs1 (gas phase, atoms numbered as in the SMILES, hydrogens last, ±0.4 kJ/mol):

conformer: shape, energy above the lowest (kJ/mol)
1: C1-C2-C4-N5 17°; N5-C6-C7-C8 -2°, 0.00
2: C1-C2-C4-N5 17°; N5-C6-C7-C8 176°, 0.36
3: C1-C2-C4-N5 165°; N5-C6-C7-C8 142°, 4.85
4: C1-C2-C4-N5 10°; N5-C6-C7-C8 -27°, 6.98
5: C1-C2-C4-N5 159°; N5-C6-C7-C8 -40°, 10.22